Calculated geometry (isolated molecules, Å, at the energy minimum)

24
C6H13N3O2
H 1.3351 -2.3573 -0.3569
O 2.2263 -1.2875 -1.8442
H 2.0742 1.5621 0.5641
H 1.3608 2.5214 -1.7065
C 1.6897 -1.3987 -0.7588
N -0.7518 -0.4055 1.0569
O -1.1249 -2.6440 0.9795
C 0.6649 -0.5565 1.2785
H -3.1247 -1.7075 -0.5535
H 0.9923 0.1620 2.0276
H -3.6232 -1.6391 1.1299
H 0.5199 1.0004 -1.9836
C -2.9433 -1.2109 0.3970
N 1.4669 -0.3583 0.0907
H -0.0573 2.9025 0.1640
N -0.3172 2.1287 -0.4361
C 0.8530 1.6895 -1.2093
H 0.8236 -1.5641 1.6525
H -1.0296 0.4884 0.6692
H 2.7935 0.8631 -0.8924
H -1.0243 2.4902 -1.0631
C 1.8675 0.9711 -0.3309
H -3.1435 -0.1466 0.2986
C -1.5282 -1.5032 0.8269

Structure: CC(=O)NCN(C=O)CCN

20
C5H10N2O3
N 0.8247 1.1339 0.6652
O -0.4813 1.9619 -1.1548
C 0.2404 1.3515 1.8716
H -2.5789 -1.7212 -0.7487
H -0.1277 2.3778 1.9993
H -0.4419 1.1092 -1.6156
H -1.6476 -2.9211 -1.6358
N 0.2252 -1.1902 0.3142
H 1.9431 -0.5196 1.2108
O 0.1417 0.5004 2.7359
O -0.2301 -0.7282 -1.8467
C -1.6561 -2.2989 -0.7455
C 1.2858 -0.2152 0.4019
H -0.1346 -1.5492 1.1815
H 1.5782 2.0032 -1.0400
C 0.6912 2.0945 -0.4103
H -1.6295 -2.9247 0.1429
H 1.8256 -0.2107 -0.5404
H 0.6716 3.0878 0.0328
C -0.4995 -1.3411 -0.8183

Structure: CC(=O)NCN(C=O)CO